## Calculated geometry (gas phase, Å, at the energy minimum)

### CS[C@@H]1CS[C@@H]2CCCC[C@@]2(C(C)C)C1, C13H24S2

Rotational constants (GHz): 0.723, 0.333, 0.306

39
CS[C@@H]1CS[C@@H]2CCCC[C@@]2(C(C)C)C1 C13H24S2
C -4.2218 -2.4888 -0.1821
S -2.4843 -2.7458 -0.5771
C -1.8003 -1.1259 -0.1267
C -2.2341 -0.0525 -1.1106
S -1.7323 1.6027 -0.5518
C -0.3875 1.1577 0.5889
C 0.3670 2.4323 0.9565
C 1.3005 2.1681 2.1360
C 2.2012 0.9610 1.8900
C 1.3862 -0.2528 1.4547
C 0.5467 -0.0078 0.1782
C 1.4990 0.3142 -1.0127
C 0.8300 0.4507 -2.3813
C 2.6260 -0.7152 -1.1371
C -0.2801 -1.2959 -0.0974
H -4.7227 -3.4394 -0.3501
H -4.6763 -1.7388 -0.8249
H -4.3423 -2.2064 0.8619
H -2.1787 -0.8866 0.8699
H -3.3174 -0.0232 -1.2084
H -1.8064 -0.2650 -2.0900
H -0.8848 0.8205 1.5027
H 0.9235 2.8008 0.0934
H -0.3522 3.2109 1.2190
H 1.8984 3.0555 2.3481
H 0.6908 1.9770 3.0239
H 2.9460 1.2035 1.1288
H 2.7555 0.7212 2.7987
H 0.6925 -0.5192 2.2590
H 2.0306 -1.1202 1.3121
H 1.9694 1.2754 -0.7997
H 1.5809 0.7500 -3.1132
H 0.4180 -0.5004 -2.7219
H 0.0391 1.1957 -2.3837
H 2.2300 -1.7290 -1.2183
H 3.3158 -0.6901 -0.2960
H 3.2023 -0.5181 -2.0407
H -0.0431 -2.0473 0.6578
H 0.0148 -1.7285 -1.0558

### CS[C@@H]1CS[C@@H]2CCCC[C@]2(C(C)C)C1, C13H24S2

Rotational constants (GHz): 0.709, 0.384, 0.294

39
CS[C@@H]1CS[C@@H]2CCCC[C@]2(C(C)C)C1 C13H24S2
C 1.5547 -3.1732 2.2469
S -0.0969 -3.4885 1.6044
C -0.5851 -1.8027 1.1372
C -2.1035 -1.8348 0.9855
S -2.7475 -0.3897 0.0824
C -1.3270 0.7346 0.2719
C -1.7475 2.1245 -0.2174
C -1.8841 2.2149 -1.7328
C -0.6090 1.7376 -2.4181
C -0.2826 0.3198 -1.9658
C -0.0726 0.1801 -0.4475
C 1.1752 0.9896 0.0182
C 1.5566 0.7482 1.4795
C 2.4077 0.7534 -0.8544
C 0.1006 -1.3305 -0.1405
H 1.5172 -2.4779 3.0834
H 2.2184 -2.7898 1.4741
H 1.9434 -4.1265 2.5969
H -0.3186 -1.1611 1.9775
H -2.5784 -1.9044 1.9621
H -2.3922 -2.7100 0.4011
H -1.1409 0.8072 1.3432
H -2.6838 2.3991 0.2707
H -0.9983 2.8458 0.1170
H -2.7201 1.5935 -2.0632
H -2.1174 3.2418 -2.0178
H 0.2142 2.4194 -2.1862
H -0.7347 1.7561 -3.5015
H 0.5885 -0.0742 -2.4899
H -1.1242 -0.3223 -2.2364
H 0.9249 2.0489 -0.0737
H 1.9173 -0.2700 1.6322
H 0.7319 0.9233 2.1689
H 2.3643 1.4234 1.7625
H 3.2619 1.2867 -0.4368
H 2.6734 -0.3040 -0.8991
H 2.2656 1.1065 -1.8736
H -0.3141 -1.9192 -0.9621
H 1.1626 -1.5755 -0.0989

### CS[C@@H]1CS[C@H]2CCCC[C@]2(C(C)C)C1, C13H24S2

Rotational constants (GHz): 0.777, 0.325, 0.295

39
CS[C@@H]1CS[C@H]2CCCC[C@]2(C(C)C)C1 C13H24S2
C 2.7580 -3.5166 2.1597
S 2.6484 -1.7201 2.2286
C 1.4133 -1.4232 0.9288
C 2.0007 -1.6789 -0.4518
S 0.8031 -1.3602 -1.7689
C 0.4918 0.3684 -1.3163
C -0.2234 1.1066 -2.4467
C -0.3953 2.5831 -2.0998
C -1.0685 2.7659 -0.7443
C -0.2902 2.0263 0.3381
C -0.1294 0.5133 0.0909
C -1.4397 -0.3020 0.3404
C -2.4538 -0.4294 -0.7975
C -2.1820 0.1681 1.5930
C 0.9332 0.0187 1.1026
H 3.4236 -3.8199 2.9643
H 1.7801 -3.9653 2.3232
H 3.1733 -3.8625 1.2161
H 0.5961 -2.1235 1.1073
H 2.8750 -1.0427 -0.6035
H 2.3117 -2.7166 -0.5626
H 1.4890 0.8217 -1.2438
H 0.3740 1.0005 -3.3537
H -1.1935 0.6626 -2.6555
H 0.5901 3.0580 -2.0674
H -0.9628 3.0846 -2.8850
H -2.0995 2.4111 -0.7867
H -1.1149 3.8270 -0.4931
H 0.7155 2.4591 0.3772
H -0.7305 2.1977 1.3205
H -1.1132 -1.3254 0.5306
H -2.0288 -0.9215 -1.6683
H -2.8732 0.5280 -1.1011
H -3.2818 -1.0483 -0.4481
H -2.6893 1.1180 1.4183
H -1.5267 0.2907 2.4543
H -2.9444 -0.5635 1.8605
H 1.8078 0.6728 1.0201
H 0.5560 0.1374 2.1198

### CS[C@@H]1CS[C@@H]2NCC[C@@](CO[C@@]3(C)CCSC3)(NN)[C@@H]12, C14H27N3OS3

Rotational constants (GHz): 0.413, 0.162, 0.139

48
CS[C@@H]1CS[C@@H]2NCC[C@@](CO[C@@]3(C)CCSC3)(NN)[C@@H]12 C14H27N3OS3
C -2.8926 0.6151 2.1090
S -2.3492 -1.0934 1.9369
C -0.6734 -1.0389 2.6229
C -0.7043 -0.8065 4.1369
S 0.9968 -0.3832 4.6433
C 1.5892 -0.3703 2.9234
N 2.6402 0.6004 2.7078
C 3.1422 0.4115 1.3428
C 2.0275 0.7203 0.3639
C 0.7592 -0.1223 0.5652
C -0.3488 0.5017 -0.2879
O 0.0702 0.5399 -1.6393
C -0.9657 0.6665 -2.6105
C -1.8939 1.8318 -2.3088
C -0.2253 0.8378 -3.9304
C 0.5185 -0.4633 -4.1888
S -0.6135 -1.7933 -3.6484
C -1.7231 -0.6567 -2.7582
N 0.9917 -1.5396 0.2504
N 1.7760 -1.7634 -0.9247
C 0.3669 -0.0572 2.0610
H -3.9288 0.6357 1.7782
H -2.3086 1.2877 1.4851
H -2.8534 0.9450 3.1442
H -0.3068 -2.0512 2.4360
H -1.0473 -1.6948 4.6601
H -1.3606 0.0236 4.3906
H 1.9244 -1.3829 2.6694
H 3.3877 0.4438 3.3733
H 3.9708 1.1000 1.1817
H 3.5069 -0.6099 1.1746
H 1.7413 1.7669 0.4936
H 2.3738 0.5840 -0.6560
H -1.2623 -0.0864 -0.1817
H -0.5464 1.5190 0.0719
H -1.3122 2.7420 -2.1653
H -2.5808 1.9850 -3.1400
H -2.4865 1.6537 -1.4118
H -0.9539 1.0197 -4.7218
H 0.4567 1.6858 -3.8743
H 1.4328 -0.5091 -3.6017
H 0.7536 -0.6085 -5.2397
H -2.6348 -0.5046 -3.3343
H -1.9904 -1.0875 -1.7950
H 0.0851 -1.9869 0.1499
H 2.2095 -2.6686 -0.8075
H 1.1776 -1.8063 -1.7445
H 0.0639 0.9680 2.2986

### CS[C@@H]1CSC[C@@H]1C(F)F, C6H10F2S2

Rotational constants (GHz): 1.131, 0.881, 0.577

20
CS[C@@H]1CSC[C@@H]1C(F)F C6H10F2S2
C -0.2267 -0.0332 2.6801
S 0.4897 1.0016 1.3857
C 0.7827 -0.2622 0.1057
C 2.0699 0.0506 -0.6463
S 1.6493 1.3768 -1.8210
C -0.1394 1.0278 -1.7665
C -0.2927 -0.2754 -0.9869
C -1.6949 -0.4450 -0.4699
F -2.5697 -0.4866 -1.5098
F -1.8088 -1.6343 0.1883
H -0.4465 0.6293 3.5139
H 0.4877 -0.7863 3.0050
H -1.1455 -0.5134 2.3547
H 0.8521 -1.2263 0.6094
H 2.8585 0.3937 0.0174
H 2.4093 -0.8303 -1.1899
H -0.6450 1.8451 -1.2533
H -0.5320 0.9414 -2.7750
H -0.0909 -1.1230 -1.6479
H -2.0069 0.3496 0.2062

### CS[C@@H]1CSC[C@H]1C(F)F, C6H10F2S2

Rotational constants (GHz): 1.042, 0.838, 0.526

20
CS[C@@H]1CSC[C@H]1C(F)F C6H10F2S2
C 1.1292 -2.4231 -1.4131
S 1.2869 -0.6332 -1.2932
C -0.0722 -0.2905 -0.1504
C -1.4478 -0.4815 -0.7710
S -2.6076 0.3553 0.3526
C -1.3194 1.4073 1.1051
C -0.0357 1.1668 0.3103
C 1.1977 1.4989 1.1163
F 1.1329 2.7902 1.5404
F 1.2611 0.7189 2.2301
H 1.9616 -2.7712 -2.0193
H 0.1978 -2.7074 -1.8960
H 1.1953 -2.8771 -0.4267
H 0.0349 -0.9382 0.7226
H -1.4774 -0.0281 -1.7607
H -1.7281 -1.5293 -0.8483
H -1.1863 1.1168 2.1445
H -1.6248 2.4485 1.0646
H -0.0247 1.8107 -0.5736
H 2.1267 1.3661 0.5658